# Computed reaction enthalpies from bond strengths (isolated molecules, 298.15 K, bond dissociation enthalpies in kJ/mol, from a machine-learned potential, ±2 kJ/mol)

CC(=O)ONC(=S)NC(C)(C)C + F (hydrogen fluoride) → CC(C)(C)NC(=S)NF + CC(=O)O (acetic acid)
Broken: N-O in CC(=O)ONC(=S)NC(C)(C)C 194.7, F-H in F (hydrogen fluoride) 570.3
Formed: N-F in CC(C)(C)NC(=S)NF 253.3, O-H in CC(=O)O (acetic acid) 457.3
ΔH = 765.0 - 710.6 = 54.4 kJ/mol

CC(C)C1CC1c1ccc(N)cc1 + ClCl (chlorine) → CC(C)(Cl)C1CC1c1ccc(N)cc1 + Cl (hydrogen chloride)
Broken: C-H in CC(C)C1CC1c1ccc(N)cc1 399.2, Cl-Cl in ClCl (chlorine) 242.0
Formed: C-Cl in CC(C)(Cl)C1CC1c1ccc(N)cc1 346.8, H-Cl in Cl (hydrogen chloride) 431.1
ΔH = 641.2 - 777.9 = -136.7 kJ/mol

C=CC(=O)OCC(C)C + [H][H] (hydrogen) → CCC (propane) + C=CC(=O)OC
Broken: C-C in C=CC(=O)OCC(C)C 368.4, H-H in [H][H] (hydrogen) 435.4
Formed: C-H in CCC (propane) 411.8, C-H in C=CC(=O)OC 414.5
ΔH = 803.8 - 826.3 = -22.5 kJ/mol